Computed geometry and vibrations (isolated molecules, Å, at the energy minimum)

N#Cc1nsc(C(=O)c2ccnc(NC(=O)c3ncccn3)c2)n1, C14H7N7O2S:

Frequencies (harmonic, cm-1): 15, 24, 26, 43, 47, 71, 84, 112, 127, 144, 160, 194, 215, 242, 252, 276, 311, 360, 384, 403, 435, 437, 439, 474, 508, 520, 522, 566, 603, 621, 638, 693, 697, 731, 732, 739, 752, 758, 774, 818, 848, 850, 866, 869, 915, 928, 968, 992, 994, 1006, 1010, 1014, 1015, 1090, 1118, 1122, 1150, 1167, 1218, 1260, 1273, 1298, 1305, 1316, 1334, 1344, 1425, 1448, 1451, 1471, 1495, 1512, 1567, 1609, 1610, 1623, 1647, 1718, 1773, 2302, 3184, 3187, 3188, 3224, 3224, 3271, 3570
Zero-point energy: 128.3 kcal/mol
Entropy at 298.15 K (vibrations below 60 cm^-1 counted as 60): 610.3 J/(mol K)
Rotational constants (GHz): 0.340, 0.122, 0.093

31
N#Cc1nsc(C(=O)c2ccnc(NC(=O)c3ncccn3)c2)n1 C14H7N7O2S
C -0.11 0.84 -1.32
H -4.86 -4.67 -0.76
N -2.03 -3.28 0.40
C -2.05 -2.24 -0.42
N 4.03 1.45 3.63
H 1.15 0.40 0.36
S 4.66 2.00 2.23
N 1.24 0.45 5.40
C -4.05 -3.97 -0.66
C -3.96 -2.85 -1.47
C 1.50 2.97 -1.85
C 3.14 1.97 1.45
H -3.03 -5.00 0.94
N 2.18 1.56 2.24
N -2.96 -1.97 -1.36
H -1.77 -0.25 -1.81
C 1.79 2.15 -0.76
C 0.98 1.06 -0.47
C 1.91 0.82 4.53
C 3.01 2.45 0.03
H 0.10 3.29 -3.44
C -3.04 -4.14 0.27
C -0.90 -1.25 -0.27
C 0.38 2.67 -2.60
H -4.70 -2.63 -2.23
H 2.14 3.81 -2.09
O 3.94 3.08 -0.43
N -0.42 1.63 -2.36
N -0.99 -0.22 -1.16
C 2.74 1.28 3.45
O -0.03 -1.40 0.55

CS[C@@]12[C@@H](C#N)CCN[C@@H]1CC[C@H]2OCc1cccc(/C=N/O)c1, C18H23N3O2S:

Frequencies (harmonic, cm-1): 13, 23, 34, 73, 79, 84, 89, 109, 114, 132, 144, 150, 172, 181, 205, 207, 224, 233, 245, 270, 310, 319, 343, 361, 378, 382, 407, 418, 442, 453, 477, 490, 506, 552, 561, 619, 625, 641, 652, 656, 708, 733, 754, 776, 790, 804, 820, 874, 885, 896, 913, 932, 937, 956, 968, 972, 978, 989, 991, 994, 1004, 1014, 1015, 1045, 1052, 1053, 1074, 1082, 1103, 1116, 1134, 1147, 1176, 1183, 1188, 1197, 1210, 1229, 1255, 1262, 1270, 1273, 1281, 1296, 1317, 1318, 1323, 1330, 1339, 1346, 1348, 1354, 1373, 1381, 1389, 1416, 1423, 1448, 1476, 1484, 1487, 1489, 1498, 1500, 1505, 1515, 1518, 1524, 1631, 1657, 1682, 2287, 2971, 3010, 3017, 3034, 3035, 3054, 3058, 3065, 3078, 3089, 3099, 3109, 3109, 3121, 3130, 3147, 3168, 3177, 3182, 3193, 3206, 3526, 3843
Zero-point energy: 245.1 kcal/mol
Entropy at 298.15 K (vibrations below 60 cm^-1 counted as 60): 665.9 J/(mol K)
Rotational constants (GHz): 0.510, 0.094, 0.093

47
CS[C@@]12[C@@H](C#N)CCN[C@@H]1CC[C@H]2OCc1cccc(/C=N/O)c1 C18H23N3O2S
C 0.69 -4.52 1.33
H -0.59 6.49 -2.85
H 0.25 -5.36 1.86
H -0.95 1.82 1.01
C 0.41 4.01 -3.01
H -1.57 -0.98 0.82
C -0.90 1.30 0.05
H -1.57 3.90 -0.26
S 0.56 -2.42 -1.15
C -0.29 -3.33 1.35
H 0.73 4.70 -3.78
H 2.05 -0.36 2.86
H 1.84 -3.93 3.05
H 2.16 -1.05 0.63
O -0.03 0.19 0.11
H -0.88 -2.16 -2.97
H -0.14 0.53 2.59
C -0.96 5.83 -2.07
N 2.60 -2.91 1.41
H 1.58 2.38 -3.75
C -1.59 -3.71 0.81
C -0.41 2.25 -1.02
H 0.85 -4.82 0.29
N -2.63 -4.01 0.40
C -0.88 3.55 -1.03
O -2.11 7.60 -1.46
C -0.10 -0.54 2.42
H -0.82 -1.00 3.11
C 0.48 1.82 -2.00
H 2.73 -4.91 1.91
N -1.80 6.26 -1.21
C 2.00 -4.10 1.98
H -1.91 0.96 -0.20
H -1.18 -0.88 -1.79
C -0.48 4.45 -2.02
H -2.74 7.80 -0.77
C 0.89 2.71 -2.99
C 1.31 -1.12 2.61
H -0.46 -3.06 2.39
C -0.49 -0.84 0.96
C 1.68 -1.79 1.27
H -1.84 -2.52 -1.53
C -1.00 -1.94 -1.91
H 3.00 -3.12 0.50
H 1.33 -1.86 3.41
C 0.31 -2.10 0.62
H 0.85 0.81 -1.98

CS[C@@]12[C@H](C#N)CCN[C@H]1CC[C@@H]2OCc1cccc(/C=N/O)c1, C18H23N3O2S:

Frequencies (harmonic, cm-1): 8, 15, 34, 56, 77, 82, 86, 104, 140, 148, 152, 161, 165, 197, 202, 216, 228, 256, 278, 312, 313, 331, 356, 366, 375, 403, 412, 420, 438, 453, 458, 477, 506, 528, 544, 595, 635, 646, 662, 708, 718, 737, 765, 799, 802, 825, 831, 856, 867, 880, 923, 928, 928, 935, 956, 973, 975, 980, 985, 999, 1003, 1004, 1014, 1028, 1044, 1050, 1059, 1103, 1112, 1114, 1125, 1143, 1174, 1179, 1184, 1192, 1204, 1234, 1249, 1268, 1269, 1281, 1288, 1293, 1314, 1332, 1333, 1338, 1344, 1351, 1364, 1364, 1374, 1386, 1391, 1407, 1415, 1438, 1476, 1476, 1478, 1479, 1495, 1495, 1503, 1503, 1509, 1528, 1634, 1654, 1679, 2281, 3007, 3015, 3037, 3041, 3055, 3056, 3060, 3065, 3073, 3100, 3103, 3112, 3114, 3120, 3123, 3128, 3142, 3171, 3173, 3194, 3212, 3495, 3842
Zero-point energy: 245.3 kcal/mol
Entropy at 298.15 K (vibrations below 60 cm^-1 counted as 60): 658.8 J/(mol K)
Rotational constants (GHz): 0.342, 0.163, 0.143

47
CS[C@@]12[C@H](C#N)CCN[C@H]1CC[C@@H]2OCc1cccc(/C=N/O)c1 C18H23N3O2S
C 2.49 2.90 -1.43
O 0.94 5.76 1.30
C -0.48 -0.09 2.17
S -2.10 -0.97 -1.52
H -1.01 -4.56 0.22
H -1.05 0.92 0.47
H 3.15 -1.17 1.06
C -1.31 -0.03 0.95
H 2.91 -1.81 -0.57
H -3.55 -2.46 0.30
H -0.49 0.76 -2.02
N 1.44 4.92 0.30
C 0.31 -1.59 -0.49
H -4.27 -1.35 2.22
C 2.57 0.30 -0.40
H -0.95 -2.59 1.58
H 3.32 -0.27 -2.32
O 1.22 -1.46 0.59
C 2.07 2.66 -0.12
H 1.04 -3.61 -0.55
H 1.29 3.49 1.77
C 2.98 0.55 -1.70
C 2.53 -1.10 0.17
C -2.78 -0.01 1.41
H -3.40 0.23 0.55
C -1.56 -2.51 0.68
N 0.08 -0.05 3.18
H 0.15 -3.16 -2.00
C 2.12 1.36 0.39
C -1.57 0.67 -2.04
N -2.94 -2.52 1.11
H 0.90 6.61 0.86
H 0.63 -0.96 -1.32
H -2.67 -1.55 2.92
C -1.14 -3.60 -0.29
C -3.20 -1.37 1.98
H -1.91 -3.74 -1.05
H 1.79 1.17 1.41
C 1.57 3.73 0.75
H -2.92 0.76 2.16
H -2.02 1.45 -1.44
C -1.10 -1.21 -0.01
H -1.91 0.78 -3.07
C 0.17 -3.07 -0.92
C 2.95 1.85 -2.21
H 2.46 3.90 -1.82
H 3.27 2.04 -3.22

CN[C@@H]1CCO[C@@](/C=N/O)(/C=N/[C@@H]2CCOC2)N1, C11H20N4O3:

Frequencies (harmonic, cm-1): 20, 24, 51, 56, 62, 96, 114, 122, 142, 186, 197, 243, 253, 269, 279, 309, 323, 354, 386, 409, 431, 454, 462, 490, 518, 571, 596, 638, 690, 710, 731, 760, 823, 833, 872, 885, 906, 908, 939, 945, 958, 970, 974, 983, 1011, 1020, 1028, 1070, 1092, 1098, 1118, 1127, 1131, 1140, 1158, 1163, 1190, 1222, 1225, 1236, 1248, 1259, 1274, 1280, 1302, 1305, 1327, 1337, 1358, 1363, 1378, 1385, 1396, 1412, 1417, 1431, 1458, 1476, 1483, 1488, 1498, 1508, 1512, 1512, 1525, 1525, 1693, 1727, 2953, 2968, 3011, 3022, 3024, 3052, 3054, 3054, 3073, 3086, 3103, 3116, 3122, 3125, 3131, 3134, 3150, 3528, 3540, 3844
Zero-point energy: 204.3 kcal/mol
Entropy at 298.15 K (vibrations below 60 cm^-1 counted as 60): 573.7 J/(mol K)
Rotational constants (GHz): 0.665, 0.213, 0.191

38
CN[C@@H]1CCO[C@@](/C=N/O)(/C=N/[C@@H]2CCOC2)N1 C11H20N4O3
C 2.95 -3.09 -1.61
C -0.74 0.62 1.03
H 3.90 -2.85 -1.14
H 0.97 -2.83 -1.21
H -0.88 0.81 2.10
C 1.76 -1.00 -1.23
H 0.62 -3.01 3.99
H -0.41 -2.36 0.93
H 0.15 0.29 -1.20
C -3.89 2.52 -1.34
C -2.26 3.45 -0.06
O 0.23 -3.01 3.12
N 0.62 -1.76 2.62
N 0.48 -0.53 -0.72
N 1.85 -2.42 -0.93
H 2.92 0.79 -1.00
H -2.58 2.09 1.63
N -1.45 1.15 0.12
C 2.93 -0.23 -0.61
H -4.90 2.69 -1.72
H 3.54 0.43 1.36
H -3.26 2.12 -2.14
C 2.78 -0.19 0.89
H 1.74 -0.82 -2.31
C 0.42 -0.30 0.70
O -3.38 3.76 -0.88
O 1.53 0.41 1.24
H -3.84 0.56 -0.33
H -2.18 4.23 0.69
C 0.19 -1.61 1.43
H -1.35 3.43 -0.66
H -4.66 1.86 0.56
H 2.84 -1.20 1.32
C -3.83 1.63 -0.11
H 2.81 -4.17 -1.52
H 3.88 -0.69 -0.89
H 3.02 -2.84 -2.67
C -2.51 2.05 0.54

CN[C@@H]1CCO[C@@](/C=N\O)(/C=N\[C@H]2CCOC2)N1, C11H20N4O3:

Frequencies (harmonic, cm-1): 28, 34, 61, 66, 71, 98, 117, 135, 149, 171, 193, 229, 253, 271, 290, 327, 351, 374, 379, 401, 450, 469, 484, 522, 556, 580, 588, 620, 669, 735, 744, 788, 796, 813, 845, 878, 891, 911, 912, 934, 947, 956, 977, 980, 1007, 1014, 1059, 1062, 1098, 1103, 1108, 1116, 1129, 1152, 1153, 1180, 1192, 1224, 1232, 1243, 1244, 1251, 1276, 1298, 1308, 1316, 1322, 1340, 1341, 1375, 1382, 1384, 1395, 1400, 1407, 1414, 1455, 1473, 1486, 1493, 1495, 1507, 1513, 1514, 1529, 1531, 1704, 1715, 2934, 2983, 3008, 3008, 3010, 3034, 3069, 3082, 3091, 3098, 3115, 3116, 3126, 3131, 3132, 3144, 3191, 3500, 3540, 3837
Zero-point energy: 204.6 kcal/mol
Entropy at 298.15 K (vibrations below 60 cm^-1 counted as 60): 567.2 J/(mol K)
Rotational constants (GHz): 0.735, 0.261, 0.219

38
CN[C@@H]1CCO[C@@](/C=N\O)(/C=N\[C@H]2CCOC2)N1 C11H20N4O3
H 3.27 -2.17 -1.50
C -1.27 2.09 0.72
C -2.32 1.52 -0.22
H 1.42 1.20 0.39
H -0.12 4.42 1.52
C -0.29 -0.13 0.90
O 2.03 -3.71 -2.15
N 1.63 -0.48 -0.72
H 0.48 -2.23 -0.35
H -0.82 -2.05 1.87
H -0.42 2.46 0.12
C 0.60 -1.87 -2.49
H -2.62 2.27 -0.96
H -3.19 1.23 0.36
H -0.46 -2.13 -2.44
H 2.38 -0.58 3.40
O 1.74 -0.32 2.72
C 1.43 -2.95 -3.19
O -1.28 -0.65 0.00
H -1.46 0.80 2.27
H -2.49 -0.19 -1.54
C -1.74 0.31 -0.93
H -2.43 3.70 1.01
H -0.22 3.30 2.89
H 2.20 -2.49 -3.81
N 0.83 -1.38 2.76
C 2.40 -2.75 -1.18
C -0.81 3.93 2.22
C 1.19 -1.82 -1.06
H -0.91 0.62 -1.59
H 0.84 -3.63 -3.80
H -1.29 4.70 2.82
N -0.73 1.05 1.60
N -1.82 3.12 1.56
H 2.63 -3.28 -0.26
H 0.70 -0.90 -2.98
C -0.09 -1.25 1.89
C 1.01 0.22 0.14

CC(=O)OC[C@@H](N)CF, C5H10FNO2:

Frequencies (harmonic, cm-1): 44, 51, 80, 95, 131, 220, 274, 294, 328, 344, 429, 504, 611, 626, 674, 838, 856, 879, 955, 992, 1005, 1054, 1073, 1079, 1157, 1165, 1224, 1270, 1286, 1314, 1358, 1406, 1414, 1421, 1445, 1480, 1488, 1491, 1507, 1657, 1799, 3066, 3067, 3080, 3082, 3141, 3142, 3146, 3183, 3505, 3595
Zero-point energy: 99.1 kcal/mol
Entropy at 298.15 K (vibrations below 60 cm^-1 counted as 60): 421.9 J/(mol K)
Rotational constants (GHz): 2.984, 0.902, 0.775

19
CC(=O)OC[C@@H](N)CF C5H10FNO2
H -1.91 -1.51 3.06
H -0.86 0.61 -1.61
N 1.78 -0.18 -2.01
H 1.48 0.46 -2.74
H -2.93 -0.37 2.14
C -1.91 -0.65 2.41
C -0.44 -0.13 -0.92
O -1.13 0.08 0.32
F 0.95 2.39 -1.30
C 1.06 0.08 -0.78
H 0.86 1.73 0.60
H 1.43 -0.60 -0.01
C -1.14 -0.97 1.16
H -1.46 0.21 2.91
O -0.60 -2.02 0.92
H 1.61 -1.12 -2.34
C 1.38 1.49 -0.32
H 2.46 1.62 -0.21
H -0.64 -1.13 -1.28